Effects of one substituent, calculated (isolated molecules, 298.15 K, from a machine-learned potential, ±2 kJ/mol):

Bond dissociation enthalpy:

| substituent | molecule | product | bond dissociation enthalpy (kJ/mol) |
| --- | --- | --- | --- |
| 4-chlorophenyl | CC#CCC(N)(O)c1ccc(Cl)cc1 | [CH2]C#CC + N[C](O)c1ccc(Cl)cc1 | 272 |
| methylthio | CC#CCC(N)(O)SC | [CH2]C#CC + CS[C](N)O | 303 |
| cyclopropyl | CC#CCC(N)(O)C1CC1 | [CH2]C#CC + N[C](O)C1CC1 | 314 |
| methoxy | CC#CCC(N)(O)OC | [CH2]C#CC + CO[C](N)O | 320 |
| cyclobutyl | CC#CCC(N)(O)C1CCC1 | [CH2]C#CC + N[C](O)C1CCC1 | 321 |
| H | CC#CCC(N)O | [CH2]C#CC + N[CH]O | 323 |
| fluoro | CC#CCC(N)(O)F | [CH2]C#CC + N[C](O)F | 340 |

| substituent | molecule | product | bond dissociation enthalpy (kJ/mol) |
| --- | --- | --- | --- |
| dimethylamino | CN(C)c1cccc2cc(S(C)(=O)=O)[nH]c12 | CN(C)c1cccc2[c]c(S(C)(=O)=O)[nH]c12 + [H] | 506 |
| aminomethyl | CS(=O)(=O)c1cc2cccc(CN)c2[nH]1 | CS(=O)(=O)c1[c]c2cccc(CN)c2[nH]1 + [H] | 506 |
| hydroxymethyl | CS(=O)(=O)c1cc2cccc(CO)c2[nH]1 | CS(=O)(=O)c1[c]c2cccc(CO)c2[nH]1 + [H] | 507 |
| ethynyl | C#Cc1cccc2cc(S(C)(=O)=O)[nH]c12 | C#Cc1cccc2[c]c(S(C)(=O)=O)[nH]c12 + [H] | 507 |
| methylsulfonyl | CS(=O)(=O)c1cc2cccc(S(C)(=O)=O)c2[nH]1 | CS(=O)(=O)c1[c]c2cccc(S(C)(=O)=O)c2[nH]1 + [H] | 508 |
| carboxy | CS(=O)(=O)c1cc2cccc(C(=O)O)c2[nH]1 | CS(=O)(=O)c1[c]c2cccc(C(=O)O)c2[nH]1 + [H] | 508 |
| trifluoromethyl | CS(=O)(=O)c1cc2cccc(C(F)(F)F)c2[nH]1 | CS(=O)(=O)c1[c]c2cccc(C(F)(F)F)c2[nH]1 + [H] | 508 |
| cyano | CS(=O)(=O)c1cc2cccc(C#N)c2[nH]1 | CS(=O)(=O)c1[c]c2cccc(C#N)c2[nH]1 + [H] | 508 |

Proton affinity:

| substituent | molecule | product | proton affinity (kJ/mol) |
| --- | --- | --- | --- |
| chloro | NC(CCl)CCc1ccccc1 | [NH3+]C(CCl)CCc1ccccc1 | 944 |
| H | CC(N)CCc1ccccc1 | CC([NH3+])CCc1ccccc1 | 961 |
| acetoxy | CC(=O)OCC(N)CCc1ccccc1 | CC(=O)OCC([NH3+])CCc1ccccc1 | 963 |
| mercapto | NC(CS)CCc1ccccc1 | [NH3+]C(CS)CCc1ccccc1 | 963 |
| methyl | CCC(N)CCc1ccccc1 | CCC([NH3+])CCc1ccccc1 | 966 |
| ethyl | CCCC(N)CCc1ccccc1 | CCCC([NH3+])CCc1ccccc1 | 967 |
| vinyl | C=CCC(N)CCc1ccccc1 | C=CCC([NH3+])CCc1ccccc1 | 968 |
| carbamoyl | NC(=O)CC(N)CCc1ccccc1 | NC(=O)CC([NH3+])CCc1ccccc1 | 984 |